Reaction energies, calculated (isolated molecules, 298.15 K, ±0.6 kcal/mol)

| reaction | reaction enthalpy (kcal/mol) | ΔG (kcal/mol) |
| --- | --- | --- |
| Nc1cn[nH]c1 + O[N+](=O)[O-] -> Nc1cn[nH]c1[N+](=O)[O-] + O | -32.1 | -29.9 |
| Nc1cn[nH]n1 + ClCl -> Nc1n[nH]nc1Cl + Cl | -26.9 | -26.5 |
| Nc1cnc(C(F)F)[nH]1 + O[N+](=O)[O-] -> Nc1[nH]c(C(F)F)nc1[N+](=O)[O-] + O | -32.3 | -30.2 |